# Reaction thermochemistry, computed (isolated molecules, 298.15 K, machine-learned potential, ±3 kJ/mol)

reaction	type	ΔH (kJ/mol)	Gibbs energy of reaction (kJ/mol)
C=CCC(=O)C(=O)CC(F)F + methanol, CO ⇌ C=CCC(O)(OC)C(=O)CC(F)F	addition of methanol to the carbonyl group	-53.4	4.4
C=CCC(=O)C(=O)CC(F)F + hydrogen cyanide, C#N ⇌ C=CCC(O)(C#N)C(=O)CC(F)F	addition of hydrogen cyanide to the carbonyl group	-58.8	-9.0
C=CCC(=O)C(=O)CC1CCC1 + hydrogen, [H][H] ⇌ C=CCC(=O)C(=O)CC(C)CC	opening of the four-membered ring with hydrogen	-147.6	-118.3
C=CCC(=O)C(=O)CC1CCC1 + hydrogen bromide, Br ⇌ CC(Br)CC(=O)C(=O)CC1CCC1	addition of hydrogen bromide to the C=C bond	-85.5	-37.1
C=CCC(=O)C(=O)Cc1cccs1 + water, O ⇌ O=C(CCCO)C(=O)Cc1cccs1	addition of water to the C=C bond	-46.6	7.0
C=CCC(=O)C(=O)Cc1cccs1 + nitric acid, O[N+](=O)[O-] ⇌ C=CCC(=O)C(=O)Cc1ccc([N+](=O)[O-])s1 + water, O	nitration of the aromatic ring with nitric acid	-113.3	-105.1
C=CCCC(=O)C(=O)CC + water, O ⇌ C=CCCC(=O)C(O)(O)CC	hydration of the carbonyl group	-35.0	14.2
C=CCCC(=O)C(=O)CC + hydrogen bromide, Br ⇌ CCC(=O)C(=O)CCCCBr	addition of hydrogen bromide to the C=C bond	-72.1	-22.2
C=CCCC(=O)C(=O)CCl + hydrogen cyanide, C#N ⇌ C=CCCC(=O)C(O)(C#N)CCl	addition of hydrogen cyanide to the carbonyl group	-65.9	-14.4
C=CCCC(=O)C(=O)CCl + methanol, CO ⇌ C=CCCC(=O)C(O)(CCl)OC	addition of methanol to the carbonyl group	-66.6	-9.4
C=CCCC(=O)C(=O)Cc1ccc(N)cc1 + chlorine, ClCl ⇌ C=CCCC(=O)C(=O)Cc1ccc(N)cc1Cl + hydrogen chloride, Cl	chlorination of the aromatic ring	-122.6	-117.3
C=CCCC(=O)C(=O)Cc1ccc(N)cc1 + methylamine, CN ⇌ C=CCCC(=O)C(Cc1ccc(N)cc1)=NC + water, O	imine formation with methylamine	-12.4	-9.2
C=CCCC(=O)C(C)=O + methanol, CO ⇌ C=CCCC(=O)C(C)(O)OC	addition of methanol to the carbonyl group	-52.6	6.9
C=CCCC(=O)C(C)=O + 1,3-butadiene, C=CC=C ⇌ CC(=O)C(=O)CCC1CC=CCC1	Diels-Alder reaction with 1,3-butadiene	-165.6	-102.1
CC#CCC(=O)C(=O)CCCO + hydrogen, [H][H] ⇌ CC#CCC(O)C(=O)CCCO	hydrogenation of the C=O bond	-96.1	-55.8
CC#CCC(=O)C(=O)CCCO + hydrogen cyanide, C#N ⇌ CC#CCC(=O)C(O)(C#N)CCCO	addition of hydrogen cyanide to the carbonyl group	-58.7	-9.7
CC#CCC(=O)C(=O)COC(C)=O + methanol, CO ⇌ CC#CCC(O)(OC)C(=O)COC(C)=O	addition of methanol to the carbonyl group	-58.7	-1.4
CC#CCC(=O)C(=O)COC(C)=O + chlorine, ClCl ⇌ CC(=O)OCC(=O)C(=O)CC#CCCl + hydrogen chloride, Cl	chlorination of a saturated carbon	-101.6	-95.5
CC(=O)C(=O)CBr + hydroxylamine, NO ⇌ CC(=O)C(CBr)=NO + water, O	oxime formation	-65.3	-57.4
CC(=O)C(=O)CBr + hydrogen cyanide, C#N ⇌ CC(O)(C#N)C(=O)CBr	addition of hydrogen cyanide to the carbonyl group	-48.5	1.6
CC(=O)C(=O)CC(C)C + hydroxylamine, NO ⇌ CC(=NO)C(=O)CC(C)C + water, O	oxime formation	-61.8	-54.4
CC(=O)C(=O)CC(C)C + chlorine, ClCl ⇌ CC(=O)C(=O)C(Cl)C(C)C + hydrogen chloride, Cl	chlorination of a saturated carbon	-113.8	-111.1
CC(=O)C(=O)CC(F)F + hydrogen, [H][H] ⇌ CC(=O)C(O)CC(F)F	hydrogenation of the C=O bond	-89.3	-48.7
CC(=O)C(=O)CC(F)F + methylamine, CN ⇌ CN=C(CC(F)F)C(C)=O + water, O	imine formation with methylamine	-23.9	-18.8